Electron affinities of radicals, calculated (isolated molecules, 298.15 K, ±2 kJ/mol):

{"radical": "[NH]CCOC(=O)C[N+](=O)[O-]", "anion": "[NH-]CCOC(=O)C[N+](=O)[O-]", "electron_affinity_kj_per_mol": 134}